Conformers (calculated, isolated molecules, atoms numbered as in the SMILES, hydrogens last, ±0.1 kcal/mol):

C=C(/C=C\C(C)(C)C)c1ccc(C)cc1:

| conformer | shape | relative energy (kcal/mol) |
| --- | --- | --- |
| 1 | C1-C2-C3-C4 66°; C3-C4-C5-C6 -98°; C1-C2-C9-C10 -154° | 0.00 |
| 2 | C1-C2-C3-C4 -113°; C3-C4-C5-C6 -102°; C1-C2-C9-C10 27° | 0.27 |
| 3 | C1-C2-C3-C4 -115°; C3-C4-C5-C6 143°; C1-C2-C9-C10 30° | 0.29 |
| 4 | C1-C2-C3-C4 -100°; C3-C4-C5-C6 1°; C1-C2-C9-C10 22° | 0.46 |
| 5 | C1-C2-C3-C4 -87°; C3-C4-C5-C6 -142°; C1-C2-C9-C10 -164° | 0.52 |

COc1ccc(C/C(=N/O)C2CC2)cc1:

| conformer | shape | relative energy (kcal/mol) |
| --- | --- | --- |
| 1 | C1-O2-C3-C4 0°; C5-C6-C7-C8 43°; C6-C7-C8-N9 -102°; C8-N9-O10-H23 180°; C7-C8-C11-C12 -16° | 0.00 |
| 2 | C1-O2-C3-C4 -180°; C5-C6-C7-C8 -126°; C6-C7-C8-N9 -110°; C8-N9-O10-H23 178°; C7-C8-C11-C12 -61° | 0.00 |
| 3 | C1-O2-C3-C4 -180°; C5-C6-C7-C8 -47°; C6-C7-C8-N9 101°; C8-N9-O10-H23 -180°; C7-C8-C11-C12 -52° | 0.04 |
| 4 | C1-O2-C3-C4 1°; C5-C6-C7-C8 -141°; C6-C7-C8-N9 -104°; C8-N9-O10-H23 180°; C7-C8-C11-C12 54° | 0.08 |